## Binding of pairs of molecules, computed (isolated molecules, best geometry found, against the relaxed molecules far apart, from a machine-learned potential, ±0.1 kcal/mol)

| pair | binding energy (kcal/mol) | closest contact |
| --- | --- | --- |
| C[P@@H]C1CCC1 with formaldehyde (C=O) | 4.3 | H···O 2.75 Å |
| C#C/C=C/CBr with hydrogen chloride (Cl) | 3.8 | C···H 2.38 Å |
| C#CNC(N)=S with c1cnc[nH]1 | 8.7 | H···N 2.36 Å |
| C=CC/C=C/O with acetone (CC(C)=O) | 8.1 | H···O 1.88 Å |
| C=CCC=C=O with trimethylamine (CN(C)C) | 4.3 | H···H 2.36 Å |
| trimethylamine (CN(C)C) with hydrogen fluoride (F) | 14.4 | N···H 1.61 Å |